Conformers, computed (isolated molecules, atoms numbered as in the SMILES, hydrogens last, from a machine-learned potential, ±0.004 eV)

O=NCCCl

{"conformer": "1", "shape": "O1-N2-C3-C4 0°; N2-C3-C4-Cl5 180°", "delta_e_ev": 0.000}
{"conformer": "2", "shape": "O1-N2-C3-C4 136°; N2-C3-C4-Cl5 -69°", "delta_e_ev": 0.005}
{"conformer": "3", "shape": "O1-N2-C3-C4 -125°; N2-C3-C4-Cl5 -173°", "delta_e_ev": 0.032}

NS(=O)(=O)[C@]1([N+](=O)[O-])C[C@H](CO)C[C@H]1F

{"conformer": "1", "shape": "H16-N1-S2-O3 174°; N1-S2-C5-N6 -66°; S2-C5-N6-O7 -145°; C9-C10-C11-O12 -64°; C10-C11-O12-H23 173°; hydrogen bond N1-H···O8 2.20 Å", "delta_e_ev": 0.000}
{"conformer": "2", "shape": "H16-N1-S2-O3 -178°; N1-S2-C5-N6 88°; S2-C5-N6-O7 -81°; C9-C10-C11-O12 -48°; C10-C11-O12-H23 -64°; hydrogen bond N1-H···O12 2.14 Å; hydrogen bond O12-H···O4 2.06 Å", "delta_e_ev": 0.041}
{"conformer": "3", "shape": "H16-N1-S2-O3 -162°; N1-S2-C5-N6 -69°; S2-C5-N6-O7 -150°; C9-C10-C11-O12 -64°; C10-C11-O12-H23 174°", "delta_e_ev": 0.088}
{"conformer": "4", "shape": "H16-N1-S2-O3 -32°; N1-S2-C5-N6 -76°; S2-C5-N6-O7 57°; C9-C10-C11-O12 -180°; C10-C11-O12-H23 176°", "delta_e_ev": 0.097}
{"conformer": "5", "shape": "H16-N1-S2-O3 11°; N1-S2-C5-N6 35°; S2-C5-N6-O7 59°; C9-C10-C11-O12 63°; C10-C11-O12-H23 -175°", "delta_e_ev": 0.135}